# Calculated enthalpies of isomers (gas phase, 298.15 K)

## C10H12O3S (±0.03 eV)

isomer: ΔH relative to the lowest isomer listed (eV)
CC(=O)OC[C@H](CC=O)c1cccs1: 0.000
CCC(=O)c1cccc(S(C)(=O)=O)c1: 0.104
CC(=O)CC(=O)C[C@H](O)c1cccs1: 0.211
CS(=O)(=O)c1cccc(CCC=O)c1: 0.390
COC(=O)[C@H](c1ccccc1)[S@@](C)=O: 0.452

## C7H13BO5 (±0.02 eV)

CC(=O)C[C@H](CB(O)O)OC(C)=O: 0.000
O=C(OCB(O)O)OCC1CCC1: 1.137
O=C[C@H]1C[C@@H](B(O)OCCO)CO1: 1.907

## C14H22FNO3S (±0.013 eV)

O=C(OC1(O)CCCCCC1)[C@]12CCN[C@@]1(F)CCS2: 0.000
O=C(OC1(O)CCCCCC1)[C@]12CCN[C@]1(F)CCS2: 0.410

## C9H16N2 (±0.009 eV)

C/N=C(/CC#N)CC(C)(C)C: 0.000
C/N=C(\CC#N)CC(C)(C)C: 0.022

## C2H7O5P (±0.016 eV)

O=P(O)(O)OCCO: 0.000
CO[P@](=O)(O)OCO: 0.382
COCOP(=O)(O)O: 0.404

## C7H13NSi (±0.008 eV)

[SiH3]/C=C/C=N/C1CCC1: 0.000
[SiH3]/C=C\C=N\C1CCC1: 0.043
[SiH3]/C=C/C=N\C1CCC1: 0.161
[SiH3]/C=C\C=N/C1CCC1: 0.253

## C14H24N4O2S (±0.013 eV)

CO[C@]12CCCC[C@@]1(O)[C@H]([C@H](C)n1ncnn1)CSCC2: 0.000
CO[C@]12CCCC[C@]1(O)[C@@H]([C@H](C)n1ncnn1)CSCC2: 0.076
CO[C@]12CCCC[C@]1(O)[C@H]([C@@H](C)n1ncnn1)CSCC2: 0.079
CO[C@]12CCCC[C@]1(O)[C@@H]([C@@H](C)n1ncnn1)CSCC2: 0.119

## C8H15NO2S (±0.01 eV)

CS[C@H]1CCC[C@@H](OC(C)=O)N1: 0.000
CS[C@H]1CCC[C@H](OC(C)=O)N1: 0.062